Reaction energies (computed, gas phase, 298.15 K, machine-learned potential, ±2 kJ/mol)

reaction: heat of reaction (kJ/mol); Gibbs energy of reaction (kJ/mol)
- C=CCC(F)CO + hydrogen chloride (Cl) → CC(Cl)CC(F)CO: -71.9; -26.4
- C=CCC(F)CO + 1,3-butadiene (C=CC=C) → OCC(F)CC1CC=CCC1: -166.1; -103.6
- C=CCC(F)CO + hydrogen ([H][H]) → CCCC(F)CO: -128.0; -91.7
- C=CCC(F)CO + bromine (BrBr) → OCC(F)CC(Br)CBr: -119.5; -71.0
- C=CCC(F)CO → C=CCC(=C)F + water (O): 33.6; -12.5
- C=CCC(F)CO + chlorine (ClCl) → C=CCC(F)C(O)Cl + hydrogen chloride (Cl): -135.5; -131.1
- C=CCC(F)CO → C=CCC(F)C=O + hydrogen ([H][H]): 88.3; 50.7
- C=CCC(F)CO + methane (C) → 1-butene (C=CCC) + OCCF: 29.7; 21.1
- C#CC1CCN(C2CC2)C1 + chlorine (ClCl) → C#CC1CCN(C2CC2)C1Cl + hydrogen chloride (Cl): -149.9; -148.5
- C#CC1CCN(C2CC2)C1 + hydrogen ([H][H]) → C=CC1CCN(C2CC2)C1: -168.9; -131.9
- C#CC1CCN(C2CC2)C1 + hydrogen ([H][H]) → C#CC1CCN(C(C)C)C1: -154.9; -121.3
- C#CC1CCN(C2CC2)C1 + chlorine (ClCl) → C#CC1CCN(C2(Cl)CC2)C1 + hydrogen chloride (Cl): -138.5; -135.7
- C#CC1CCN(C2CC2)C1 + methane (C) → acetylene (C#C) + CC1CCN(C2CC2)C1: 28.6; 29.2
- C#CC1CCN(C2CC2)C1 + hydrogen ([H][H]) → C#CC1CCN(CCC)C1: -146.7; -114.3